Reaction energies, computed (gas phase, 298.15 K, from a machine-learned potential, ±2 kJ/mol)

reaction: type, ΔH (kJ/mol)
C#CC1CCCC1S + ClCl (chlorine) → C#CC1CCCC1(S)Cl + Cl (hydrogen chloride): chlorination of a saturated carbon, -124
C#CC1CCCC1S + C (methane) → C#C (acetylene) + CC1CCCC1S: exchange of groups with methane, 29
C#CC1CCCC1S + [H][H] (hydrogen) → C=CC1CCCC1S: hydrogenation of the C#C bond to C=C, -170
C#CC1CCCC1S + ClCl (chlorine) → C#CC1(Cl)CCCC1S + Cl (hydrogen chloride): chlorination of a saturated carbon, -120